**Geometry (calculated, gas phase, Å, at the energy minimum)**

18
C6H5N3O4
C -3.139 0.189 -0.112
H -1.716 0.390 -1.735
O 2.512 1.843 -0.148
C 2.788 -0.491 -0.071
N -2.162 -0.517 1.971
O 0.742 -0.176 -1.653
H 3.453 -0.899 0.680
C 0.531 -0.288 -0.476
C -3.213 -0.156 1.236
H -4.024 0.474 -0.660
O 4.425 0.983 -0.723
C -0.833 -0.228 0.124
H -4.154 -0.150 1.768
N -0.958 -0.548 1.409
C -1.895 0.148 -0.698
N 3.272 0.917 -0.334
H 2.871 -1.003 -1.024
O 1.501 -0.489 0.444
SMILES: O=C(OC[N+](=O)[O-])c1cccnn1